A distorted molecule: calculated positions (Å), relaxed positions (Å), forces (eV/Å, ±0.009) and work on the way back, half of force times distance (eV); atoms in the order of the SMILES, hydrogens last

CC#C[C@H]1O[C@H]1C(N)=O

atom  x (Å)   y (Å)   z (Å)   x0 (Å)  y0 (Å)  z0 (Å)  Fx (eV/Å)  Fy (eV/Å)  Fz (eV/Å)  work (eV)
C1    -0.187  -0.690  2.991   -0.182  -0.720  2.965   0.748      -0.792     -0.660     0.022
C2    -0.019  0.094   1.787   -0.053  0.093   1.762   -0.136     0.668      -0.593     0.009
C3    0.070   0.746   0.772   0.053   0.757   0.761   -0.098     0.137      -0.165     0.002
C4    0.158   1.579   -0.429  0.155   1.576   -0.419  -0.579     0.246      2.174      0.011
O5    1.205   1.300   -1.303  1.241   1.305   -1.322  1.441      0.198      -0.528     0.031
C6    -0.105  1.060   -1.752  -0.086  1.040   -1.770  -0.221     0.178      -1.245     0.007
C7    -0.475  -0.352  -1.969  -0.483  -0.395  -1.966  0.181      -2.131     0.240      0.045
N8    0.482   -1.306  -1.712  0.488   -1.291  -1.694  1.391      3.083      0.399      0.031
O9    -1.582  -0.646  -2.351  -1.600  -0.672  -2.359  -0.780     0.175      -0.306     0.006
H10   -0.956  -1.424  2.837   -0.949  -1.479  2.834   -0.365     -0.390     -0.038     0.010
H11   0.744   -1.219  3.196   0.759   -1.217  3.191   -0.048     -0.038     0.140      -0.001
H12   -0.445  -0.114  3.837   -0.453  -0.100  3.817   -0.224     0.779      0.825      -0.002
H13   -0.026  2.638   -0.238  -0.028  2.633   -0.272  0.047      -0.237     -0.167     0.003
H14   -0.471  1.729   -2.535  -0.475  1.710   -2.526  0.034      -0.163     0.323      0.003
H15   0.284   -2.262  -1.668  0.257   -2.267  -1.705  -0.554     -1.114     -0.048     0.011
H16   1.365   -0.947  -1.322  1.354   -0.974  -1.298  -0.835     -0.597     -0.351     0.008

Sum of the work: 0.199 eV. Energy above the relaxed shape: 0.200 eV